# Calculated conformers (isolated molecules, atoms numbered as in the SMILES, hydrogens last, machine-learned potential, ±0.4 kJ/mol)

## C(=N/c1nnno1)/[C@@H]1CCc2nnsc2C1

conformer: shape | relative energy (kJ/mol)
1: C1-N2-C3-N4 -53°; N2-C1-C8-C9 -138° | 0.0
2: C1-N2-C3-N4 52°; N2-C1-C8-C9 -101° | 1.0
3: C1-N2-C3-N4 55°; N2-C1-C8-C9 -98° | 3.2

## CSc1nccc(C(=O)O)n1

1: C1-S2-C3-N4 0°; C6-C7-C8-O9 0°; C7-C8-O10-H17 0°; hydrogen bond O10-H···N11 2.00 Å | 0.0
2: C1-S2-C3-N4 180°; C6-C7-C8-O9 -1°; C7-C8-O10-H17 -180° | 12.7
3: C1-S2-C3-N4 0°; C6-C7-C8-O9 0°; C7-C8-O10-H17 180° | 14.4
4: C1-S2-C3-N4 180°; C6-C7-C8-O9 -179°; C7-C8-O10-H17 -180° | 16.5
5: C1-S2-C3-N4 0°; C6-C7-C8-O9 -179°; C7-C8-O10-H17 -180° | 20.1

## OB(O/C=C/c1cn[nH]n1)c1ccnnc1

1: H17-O1-B2-O3 179°; O1-B2-O3-C4 0°; B2-O3-C4-C5 -180°; C4-C5-C6-C7 5°; O1-B2-C11-C12 176° | 0.0
2: H17-O1-B2-O3 -179°; O1-B2-O3-C4 0°; B2-O3-C4-C5 179°; C4-C5-C6-C7 175°; O1-B2-C11-C12 -175° | 0.5
3: H17-O1-B2-O3 180°; O1-B2-O3-C4 0°; B2-O3-C4-C5 179°; C4-C5-C6-C7 180°; O1-B2-C11-C12 -2° | 2.3
4: H17-O1-B2-O3 179°; O1-B2-O3-C4 0°; B2-O3-C4-C5 -180°; C4-C5-C6-C7 6°; O1-B2-C11-C12 -6° | 2.3
5: H17-O1-B2-O3 177°; O1-B2-O3-C4 1°; B2-O3-C4-C5 37°; C4-C5-C6-C7 -177°; O1-B2-C11-C12 179° | 10.4

## CC[SiH2]OCOc1ccccc1

1: C1-C2-Si3-O4 -59°; C2-Si3-O4-C5 -79°; Si3-O4-C5-O6 63°; O4-C5-O6-C7 72°; C5-O6-C7-C8 174° | 0.0
2: C1-C2-Si3-O4 65°; C2-Si3-O4-C5 -105°; Si3-O4-C5-O6 70°; O4-C5-O6-C7 75°; C5-O6-C7-C8 169° | 2.9
3: C1-C2-Si3-O4 -60°; C2-Si3-O4-C5 162°; Si3-O4-C5-O6 53°; O4-C5-O6-C7 76°; C5-O6-C7-C8 -12° | 4.0
4: C1-C2-Si3-O4 59°; C2-Si3-O4-C5 48°; Si3-O4-C5-O6 43°; O4-C5-O6-C7 76°; C5-O6-C7-C8 168° | 4.8
5: C1-C2-Si3-O4 51°; C2-Si3-O4-C5 75°; Si3-O4-C5-O6 -68°; O4-C5-O6-C7 -179°; C5-O6-C7-C8 0° | 12.2